## Computed isomers of C8H14O2S (isolated molecules, 298.15 K, from a machine-learned potential, ±0.9 kJ/mol)

| isomer | enthalpy above the lowest of these (kJ/mol) |
| --- | --- |
| C=C(CO/C=C\CC)[S@@](C)=O | 0 |
| C=C(CO/C=C/CC)[S@@](C)=O | 2 |